Distorted molecules: calculated positions (Å) and forces (kcal/mol/Å, ±0.2); atoms in the order of the SMILES, hydrogens last

CC[C@H]1O[C@H]1C(C)C:

Energy above the relaxed shape: 7.9 kcal/mol

atom  x (Å)   y (Å)   z (Å)   Fx (kcal/mol/Å)  Fy (kcal/mol/Å)  Fz (kcal/mol/Å)
C1    0.351   2.591   1.936   3.6              -69.5            10.6
C2    -0.130  1.781   0.726   1.5              -27.0            13.7
C3    0.995   0.971   0.132   -13.6            -14.8            8.5
O4    1.414   -0.163  0.896   1.0              -8.9             1.7
C5    0.874   -0.406  -0.407  -21.2            16.8             12.5
C6    -0.443  -1.153  -0.511  40.1             -38.7            -21.6
C7    -1.070  -0.914  -1.861  -17.1            8.6              -7.7
C8    -0.198  -2.671  -0.292  29.0             19.1             19.5
H9    0.683   1.844   2.737   -7.7             26.8             -23.2
H10   -0.466  3.134   2.304   -21.5            22.3             16.0
H11   1.159   3.219   1.682   21.4             18.9             -4.7
H12   -0.953  1.092   1.050   15.3             14.9             -8.4
H13   -0.496  2.418   -0.050  -10.3            13.2             -10.9
H14   1.835   1.544   -0.201  9.4              9.6              -7.5
H15   1.607   -0.685  -1.132  11.5             -7.1             -10.2
H16   -1.057  -0.874  0.270   -32.7            23.2             34.0
H17   -2.008  -1.484  -1.990  8.0              7.8              5.2
H18   -0.417  -1.257  -2.671  1.7              5.9              2.6
H19   -1.293  0.165   -1.974  2.2              -13.1            -5.3
H20   -1.100  -3.254  -0.349  -9.5             -2.1             4.2
H21   0.458   -3.014  -1.082  6.0              -6.1             -3.1
H22   0.333   -2.822  0.699   -17.0            0.2              -25.7

CP(C)c1ccc(-c2ccc([N+](=O)[O-])cc2)[nH]1:

Energy above the relaxed shape: 131.4 kcal/mol

atom  x (Å)   y (Å)   z (Å)   Fx (kcal/mol/Å)  Fy (kcal/mol/Å)  Fz (kcal/mol/Å)
C1    3.378   0.675   -3.211  -82.4            -29.7            -10.1
P2    1.522   0.868   -3.262  -20.9            28.5             39.2
C3    0.993   -0.109  -4.710  -136.3           -213.7           296.7
C4    0.960   -0.130  -1.718  -0.8             224.3            -126.4
C5    1.226   -1.328  -1.555  -25.3            -188.7           114.0
C6    0.503   -1.620  -0.244  54.3             -146.9           -7.9
C7    -0.042  -0.565  0.222   -55.2            190.9            8.9
C8    -0.784  -0.085  1.421   -11.1            -39.9            48.0
C9    -1.438  -1.158  2.211   2.6              176.9            21.5
C10   -2.179  -0.938  3.344   51.2             106.3            -4.4
C11   -2.156  0.442   3.851   15.6             14.4             -64.1
N12   -2.886  0.764   5.055   -38.4            -40.0            10.5
O13   -2.943  1.976   5.329   -10.5            -49.6            18.4
O14   -3.492  -0.276  5.632   44.6             95.2             -28.3
C15   -1.580  1.589   3.080   11.1             -121.4           -2.1
C16   -0.784  1.244   1.924   -56.8            -45.6            28.3
N17   0.197   0.531   -0.804  -1.4             -75.1            55.1
H18   3.615   1.192   -4.073  30.8             15.7             -38.4
H19   3.704   1.086   -2.335  24.6             25.4             46.8
H20   3.424   -0.376  -3.218  27.5             -29.2            -7.2
H21   1.327   -1.210  -4.587  -0.4             39.1             -16.0
H22   1.258   0.316   -5.428  86.8             141.4            -264.4
H23   -0.186  -0.268  -4.581  56.7             20.2             -14.6
H24   1.587   -2.157  -2.110  14.7             3.3              -15.8
H25   0.442   -2.600  0.396   9.7              40.9             -39.4
H26   -1.318  -1.989  1.775   10.4             -151.6           -60.4
H27   -2.520  -1.662  3.976   -27.3            -43.1            28.2
H28   -1.642  2.556   3.464   -2.6             29.4             10.6
H29   -0.336  1.989   1.361   20.6             33.1             -16.8
H30   -0.054  1.506   -0.708  8.1              -10.4            -9.9

CP(C)[C@H]1CC1=O:

Energy above the relaxed shape: 5.0 kcal/mol

atom  x (Å)   y (Å)   z (Å)   Fx (kcal/mol/Å)  Fy (kcal/mol/Å)  Fz (kcal/mol/Å)
C1    1.689   -1.044  -0.248  12.5             9.9              -85.8
P2    0.842   0.520   0.058   -28.2            7.8              4.9
C3    0.513   1.100   -1.653  9.7              -9.9             -2.0
C4    -0.854  -0.152  0.387   5.8              -9.0             7.6
C5    -1.239  -0.347  1.923   -17.6            18.3             -21.2
C6    -1.864  0.671   1.045   16.5             12.9             1.8
O7    -2.565  1.638   0.918   -2.4             -8.6             4.1
H8    1.181   -1.651  -1.051  7.8              12.8             18.0
H9    1.785   -1.629  0.590   5.3              -28.1            48.3
H10   2.712   -0.822  -0.660  -18.9            -3.8             12.1
H11   0.088   0.313   -2.284  3.8              0.0              1.8
H12   -0.187  1.923   -1.647  -0.5             6.6              3.2
H13   1.472   1.424   -2.062  -4.3             1.8              -4.3
H14   -1.238  -0.930  -0.274  4.4              1.3              0.0
H15   -1.876  -1.160  2.191   -1.2             -13.7            3.5
H16   -0.534  0.004   2.644   7.4              1.4              8.0

COC(=O)C(=S)CP(C)C:

Energy above the relaxed shape: 24.1 kcal/mol

atom  x (Å)   y (Å)   z (Å)   Fx (kcal/mol/Å)  Fy (kcal/mol/Å)  Fz (kcal/mol/Å)
C1    -0.807  -0.776  3.055   -29.3            17.5             28.1
O2    0.047   -0.133  2.175   27.9             0.7              -13.4
C3    -0.576  0.636   1.299   -1.7             -8.3             21.9
O4    -1.773  0.702   1.297   -18.6            15.4             -18.7
C5    0.355   1.358   0.407   19.0             12.1             -57.9
S6    1.909   1.699   0.776   -11.9            -0.8             6.0
C7    -0.199  1.605   -1.016  -19.7            -18.7            52.0
P8    -0.087  0.160   -2.165  17.7             17.2             -22.8
C9    1.767   -0.120  -2.146  -77.3            -13.7            -154.9
C10   -0.661  -1.232  -1.219  -19.4            -20.4            88.8
H11   -1.550  -1.401  2.616   -11.0            -5.2             -17.4
H12   -1.302  -0.058  3.715   -3.4             1.7              -7.0
H13   -0.222  -1.357  3.678   32.5             -28.5            24.2
H14   0.241   2.433   -1.508  17.4             16.3             -6.7
H15   -1.253  1.834   -0.873  -5.8             -1.6             -5.3
H16   1.851   -1.064  -2.810  6.4              32.2             27.2
H17   2.084   -0.248  -1.239  52.3             -16.0            115.9
H18   2.167   0.725   -2.715  7.6              -5.7             9.5
H19   -1.736  -1.119  -0.788  41.1             0.8              -21.2
H20   -0.636  -2.163  -1.740  -2.1             -9.6             -21.0
H21   0.003   -1.482  -0.300  -21.6            14.6             -27.3